Computed positions (Å), displacements from the relaxed shape (Å), forces (meV/Å, ±9) and work on the way back, half of force times distance (meV), distorted molecules. Atoms in the order of the SMILES, hydrogens last

O=C(Cc1ccccc1)O/N=C/c1ccccc1:

atom x y z dx dy dz Fx Fy Fz work
O1 1.877 1.688 -3.532 0.013 -0.008 0.014 430 1457 -1709 15
C2 1.655 1.163 -2.508 0.012 0.031 0.005 -561 -2335 1478 36
C3 1.755 -0.355 -2.319 -0.014 0.002 -0.013 672 266 878 10
C4 0.399 -1.017 -2.252 -0.016 0.011 -0.004 1408 201 415 11
C5 -0.528 -0.718 -3.204 0.020 0.035 0.012 -2541 -1087 -189 46
C6 -1.812 -1.354 -3.166 -0.023 0.026 0.008 1334 -753 1732 18
C7 -2.093 -2.288 -2.112 -0.016 0.003 0.053 1092 1738 -1803 54
C8 -1.081 -2.521 -1.171 0.036 0.053 0.027 -2836 -2613 783 110
C9 0.136 -1.953 -1.258 0.016 -0.010 -0.017 1031 802 650 1
O10 1.190 1.897 -1.455 -0.020 -0.002 0.009 215 478 -398 4
N11 0.989 1.175 -0.271 0.001 0.007 0.009 638 -1201 -1298 10
C12 0.549 1.956 0.594 0.015 0.002 -0.025 -1154 779 2403 38
C13 0.195 1.448 1.954 -0.013 0.002 0.004 1081 -1296 -1455 11
C14 -0.064 2.351 2.944 0.027 -0.007 -0.018 -538 -158 1398 19
C15 -0.368 1.897 4.249 0.025 -0.014 0.005 -92 544 -561 6
C16 -0.393 0.542 4.511 0.012 -0.008 -0.007 -320 379 530 5
C17 -0.123 -0.372 3.486 -0.005 -0.005 -0.021 390 -1354 857 7
C18 0.233 0.037 2.228 0.047 -0.038 -0.001 -735 1986 198 55
H19 2.332 -0.561 -1.395 0.009 0.001 -0.001 -415 41 -513 2
H20 2.328 -0.742 -3.160 -0.008 -0.023 0.001 -53 169 -81 2
H21 -0.318 -0.043 -4.001 0.010 -0.001 0.002 203 465 -365 0
H22 -2.523 -1.152 -3.931 0.005 0.003 -0.002 -463 104 -383 1
H23 -3.026 -2.818 -2.124 0.016 -0.041 0.006 -207 -87 276 -1
H24 -1.339 -3.305 -0.393 -0.006 -0.023 0.018 658 1164 -795 23
H25 0.850 -2.167 -0.467 -0.015 -0.008 0.019 185 101 -330 5
H26 0.381 3.008 0.389 -0.009 -0.001 -0.015 51 59 -85 0
H27 -0.073 3.405 2.756 0.009 -0.013 0.012 42 368 -225 4
H28 -0.639 2.640 5.001 -0.020 0.015 -0.022 218 -365 -98 4
H29 -0.657 0.231 5.528 -0.016 0.031 0.016 150 -170 -529 8
H30 -0.119 -1.450 3.736 0.018 -0.024 0.018 -87 747 -266 12
H31 0.431 -0.649 1.445 0.035 -0.022 0.009 203 -429 -515 -6

Sum of the work: 508 meV. Energy above the relaxed shape: 511 meV

C=CC(O)(O)CCCO:

atom x y z dx dy dz Fx Fy Fz work
C1 0.160 2.730 -1.837 -0.025 0.113 -0.022 10140 -7517 -1217 538
C2 0.728 1.381 -1.511 0.007 -0.065 -0.027 -1810 6292 -552 203
C3 0.112 0.420 -0.550 0.070 0.008 0.080 2594 -2646 -4029 81
O4 -0.142 -0.756 -1.460 -0.013 0.020 -0.037 -158 -422 -954 -14
O5 -1.034 0.857 -0.227 0.166 -0.048 0.006 -6791 594 3991 566
C6 1.031 -0.098 0.511 0.092 -0.119 -0.039 -9735 8420 6468 1075
C7 0.197 -0.774 1.763 -0.054 -0.129 0.022 35 6857 -1367 458
C8 -0.536 -1.917 1.447 -0.085 0.045 -0.014 755 -7744 2519 224
O9 -1.630 -1.764 0.633 -0.021 0.037 -0.016 -196 611 -1546 -26
H10 0.833 3.307 -2.458 0.111 -0.004 -0.013 -679 290 -8 38
H11 -0.717 2.873 -1.566 0.077 -0.025 -0.109 -7724 2112 2409 455
H12 1.686 1.213 -1.927 -0.018 0.054 -0.089 848 -564 -77 19
H13 -0.583 -0.400 -2.279 0.003 0.101 -0.055 642 -428 1383 59
H14 -1.647 0.162 0.338 -0.013 -0.035 0.072 2586 2017 -1902 121
H15 1.723 -0.577 0.201 -0.009 0.043 0.040 8557 -6361 -3836 252
H16 1.413 0.915 0.958 0.004 -0.023 0.053 -283 -1914 -528 -7
H17 -0.508 0.066 2.272 -0.038 0.020 0.090 1342 -1622 -1496 109
H18 0.979 -0.754 2.417 -0.034 0.071 -0.087 1757 -1348 2263 176
H19 0.222 -2.735 0.979 -0.016 -0.064 -0.017 -1581 1618 785 46
H20 -0.851 -2.540 2.525 -0.057 -0.144 0.126 422 1871 -2942 332
H21 -1.219 -1.657 -0.272 0.072 0.102 -0.010 -720 -114 638 35

Sum of the work: 4740 meV. Energy above the relaxed shape: 4682 meV

CS(=O)(=O)/C=C\[C@@H](O)CCO:

atom x y z dx dy dz Fx Fy Fz work
C1 -0.593 0.615 -3.065 0.000 0.000 0.000 243 487 88 0
S2 -1.828 0.299 -1.847 0.000 0.000 0.000 546 3931 4180 0
O3 -3.062 0.038 -2.519 0.000 0.000 0.000 -503 186 -98 0
O4 -1.727 1.676 -0.582 0.023 0.318 0.291 -304 -4822 -4644 1446
C5 -1.327 -1.209 -1.089 0.000 0.000 0.000 231 204 390 0
C6 -0.517 -1.290 -0.030 0.000 0.000 0.000 2 88 38 0
C7 0.174 -0.150 0.682 0.000 0.000 0.000 -93 178 224 0
O8 -0.728 0.473 1.590 0.000 0.000 0.000 356 -450 274 0
C9 1.372 -0.649 1.467 0.000 0.000 0.000 -7 -50 -29 0
C10 2.085 0.463 2.223 0.000 0.000 0.000 -1 30 35 0
O11 1.378 0.884 3.370 0.000 0.000 0.000 29 -16 -19 0
H12 -0.569 -0.216 -3.766 0.000 0.000 0.000 -131 -103 100 0
H13 -0.898 1.528 -3.570 0.000 0.000 0.000 18 20 26 0
H14 0.368 0.749 -2.576 0.000 0.000 0.000 -37 23 25 0
H15 -1.803 -2.075 -1.526 0.000 0.000 0.000 -150 89 -101 0
H16 -0.357 -2.279 0.388 0.000 0.000 0.000 1 -20 -44 0
H17 0.513 0.591 -0.049 0.000 0.000 0.000 -49 12 -23 0
H18 -1.363 0.955 1.043 0.000 0.000 0.000 -133 235 -397 0
H19 2.067 -1.118 0.766 0.000 0.000 0.000 24 -7 -1 0
H20 1.049 -1.412 2.178 0.000 0.000 0.000 1 -3 10 0
H21 2.270 1.306 1.545 0.000 0.000 0.000 -6 -11 1 0
H22 3.053 0.107 2.574 0.000 0.000 0.000 -11 -1 -10 0
H23 0.469 1.034 3.087 0.000 0.000 0.000 -24 1 -24 0

Sum of the work: 1446 meV. Energy above the relaxed shape: 2373 meV

CS(=O)(=O)CC(=O)/C=C/O:

atom x y z dx dy dz Fx Fy Fz work
C1 1.101 -2.237 -0.415 -0.033 0.010 0.000 1753 -754 424 33
S2 -0.158 -1.446 -1.283 0.003 -0.022 -0.002 -99 1628 24 18
O3 -0.178 -1.911 -2.620 -0.001 -0.015 0.012 128 -439 -951 2
O4 -1.347 -1.508 -0.503 0.006 -0.024 -0.018 -669 -34 523 6
C5 0.370 0.301 -1.333 -0.005 0.022 -0.013 259 -760 287 11
C6 0.516 0.872 0.095 0.010 0.007 0.020 -3012 -669 -2912 47
O7 1.597 0.888 0.555 -0.006 -0.007 -0.050 2939 310 1989 60
C8 -0.742 1.319 0.697 -0.018 -0.021 -0.008 1846 346 985 24
C9 -0.642 1.924 1.876 0.020 -0.013 -0.029 -258 1018 2212 41
O10 -1.710 2.410 2.605 -0.010 0.001 -0.004 2482 -80 208 13
H11 2.060 -2.168 -0.995 0.003 -0.019 -0.016 -914 11 559 6
H12 1.231 -1.821 0.600 -0.004 0.000 0.020 -145 -112 -604 6
H13 0.813 -3.297 -0.343 -0.015 -0.009 0.018 16 428 -61 3
H14 -0.415 0.793 -1.908 -0.022 0.018 0.006 155 -60 -101 3
H15 1.359 0.305 -1.826 0.026 -0.007 0.005 -606 164 109 8
H16 -1.663 1.177 0.231 0.004 -0.001 0.031 -1207 -328 -809 15
H17 0.325 2.102 2.440 0.043 0.016 0.032 -1314 -345 -1022 47
H18 -2.505 2.253 2.143 0.013 0.019 0.010 -1355 -327 -857 16

Sum of the work: 358 meV. Energy above the relaxed shape: 358 meV

O=C(O)Cn1ccc(=O)cc1:

atom x y z dx dy dz Fx Fy Fz work
O1 -0.852 -2.309 0.473 0.000 0.000 0.000 4 -18 -38 0
C2 -1.099 -1.562 1.375 0.000 0.000 0.000 20 26 15 0
O3 -1.752 -1.913 2.496 0.000 0.000 0.000 -28 -50 20 0
C4 -0.725 -0.093 1.435 0.000 0.000 0.000 -31 -6 36 0
N5 -0.029 0.355 0.260 0.000 0.000 0.000 -47 50 -106 0
C6 -0.727 0.798 -0.833 0.000 0.000 0.000 8 -13 26 0
C7 -0.115 1.151 -1.985 0.000 0.000 0.000 19 -48 142 0
C8 1.334 1.066 -2.133 0.000 0.000 0.000 382 34 -230 0
O9 1.924 1.399 -3.157 0.000 0.000 0.000 -86 2 11 0
C10 2.013 0.552 -0.951 0.000 0.000 0.000 4262 -459 -49 0
C11 1.331 0.217 0.166 0.000 0.000 0.000 318 -70 120 0
H12 -1.967 -2.852 2.416 0.000 0.000 0.000 11 40 0 0
H13 -0.109 0.068 2.319 0.000 0.000 0.000 -2 3 -9 0
H14 -1.636 0.488 1.574 0.000 0.000 0.000 22 -7 -5 0
H15 -1.799 0.851 -0.705 0.000 0.000 0.000 -7 5 -5 0
H16 -0.698 1.509 -2.818 0.000 0.000 0.000 19 6 -22 0
H17 3.408 0.410 -0.989 0.321 -0.032 -0.009 -4847 498 119 786
H18 1.818 -0.167 1.051 0.000 0.000 0.000 -19 9 -24 0

Sum of the work: 786 meV. Energy above the relaxed shape: 1061 meV